Geometry (computed, gas phase, Å, at the energy minimum)

C=Cc1cc(O)[nH]n1, C5H6N2O:

Rotational constants (GHz): 5.774, 1.376, 1.111

14
C=Cc1cc(O)[nH]n1
H -0.555 -0.537 1.538
H 1.833 2.417 -0.220
C -1.408 -2.008 -1.020
H -1.858 -2.701 -1.714
N 1.228 1.631 -0.078
H -1.619 -2.149 0.031
O 1.131 1.804 2.226
C 0.025 -0.041 -0.584
N 0.785 0.904 -1.130
C -0.026 0.076 0.831
C 0.764 1.165 1.097
C -0.622 -1.017 -1.449
H -0.422 -0.891 -2.505
H 0.745 1.349 2.976

C=Cc1cc(OC(C)=O)[nH]n1, C7H8N2O2:

Rotational constants (GHz): 3.917, 0.546, 0.480

19
C=Cc1cc(OC(C)=O)[nH]n1
O 1.322 0.094 -2.774
H 0.921 -1.474 -1.472
H -0.774 -3.022 2.530
C -0.462 0.068 0.934
C 1.037 2.481 -2.895
C 0.937 1.120 -2.283
O 0.338 1.202 -1.066
H -1.664 -0.251 3.519
N 0.129 -2.046 0.344
H 1.609 3.135 -2.241
C -0.436 -1.300 1.294
N 0.470 -1.177 -0.626
H 1.517 2.401 -3.863
C -1.507 -1.320 3.525
H 0.041 2.906 -3.001
C 0.130 0.088 -0.301
H -1.842 -1.866 4.394
C -0.921 -1.950 2.503
H -0.844 0.911 1.479

C=Cc1cc([N+](=O)[O-])n[nH]1, C5H5N3O2:

Rotational constants (GHz): 4.668, 0.746, 0.643

15
C=Cc1cc([N+](=O)[O-])n[nH]1
O 1.445 1.133 -3.501
C -0.188 -0.104 0.455
N 0.664 -0.590 -1.583
N 1.012 1.613 -2.471
H -0.102 2.094 0.195
O 0.900 2.809 -2.227
N 0.188 -1.066 -0.430
C -0.733 -0.372 1.775
C -0.942 -1.586 2.293
H -0.975 0.509 2.354
C 0.583 0.718 -1.418
H -0.717 -2.496 1.753
H -1.350 -1.700 3.285
C 0.062 1.099 -0.175
H 0.153 -2.062 -0.306

CC(=O)Nc1cc(-c2ccccc2)[nH]n1, C11H11N3O:

Rotational constants (GHz): 1.803, 0.269, 0.237

26
CC(=O)Nc1cc(-c2ccccc2)[nH]n1
C -1.685 -1.414 1.398
C -0.467 -3.873 1.836
O -0.861 2.816 -1.989
C -2.395 -2.445 1.996
H 1.259 -3.021 0.898
C -0.052 0.553 -0.392
H 0.008 -4.831 1.997
H -2.341 -4.477 2.691
C 0.778 4.359 -2.791
C 0.312 3.128 -2.054
H 2.347 -0.931 1.043
H -3.421 -2.284 2.295
H 0.481 5.235 -2.217
C -1.788 -3.676 2.222
N 2.208 0.702 -0.158
C 0.381 -0.508 0.382
C -0.356 -1.603 1.009
H -1.047 0.778 -0.723
H -2.150 -0.450 1.240
C 1.128 1.258 -0.694
H 2.259 2.718 -1.546
N 1.308 2.408 -1.457
C 0.244 -2.846 1.228
N 1.724 -0.381 0.482
H 1.854 4.386 -2.946
H 0.270 4.399 -3.750